# Reaction enthalpies from bond strengths (calculated, isolated molecules, 298.15 K, bond dissociation enthalpies in kcal/mol, machine-learned potential, ±0.5 kcal/mol)

CSC1CCCCC1 + Cl -> CSC1CCC(Cl)CC1 + [H][H]
Broken: C-H in CSC1CCCCC1 99.2, Cl-H in Cl 103.0
Formed: C-Cl in CSC1CCC(Cl)CC1 86.1, H-H in [H][H] 104.1
ΔH = 202.2 - 190.2 = 12.0 kcal/mol